Molecules relaxed and distorted: computed positions (Å); atoms in the order of the SMILES, hydrogens last

**ClCOCOCOc1ccccc1**

121.9 kcal/mol higher:
Positions:
Cl1 4.247 3.036 -0.954
C2 3.424 1.500 -1.812
O3 3.337 0.497 -0.806
C4 2.139 0.720 -0.041
O5 0.980 0.667 -0.736
C6 0.589 -0.421 -1.242
O7 0.061 -1.256 -0.185
C8 -1.082 -1.017 0.290
C9 -1.927 0.037 0.187
C10 -2.977 0.450 0.847
C11 -3.490 -0.699 1.765
C12 -2.739 -1.726 1.887
C13 -1.500 -1.977 1.219
H14 4.420 1.188 -2.394
H15 2.680 1.881 -2.324
H16 2.146 -0.127 0.824
H17 2.371 1.777 0.560
H18 -0.335 -0.097 -1.938
H19 1.425 -1.015 -1.691
H20 -1.355 1.067 -0.538
H21 -3.587 1.215 0.760
H22 -4.511 -0.453 2.281
H23 -3.066 -2.517 2.636
H24 -1.003 -2.905 1.448

Relaxed:
Positions:
Cl1 4.283 2.953 -0.929
C2 3.550 1.535 -1.766
O3 3.278 0.496 -0.895
C4 2.175 0.737 -0.049
O5 0.972 0.821 -0.765
C6 0.522 -0.425 -1.235
O7 0.102 -1.274 -0.204
C8 -1.092 -0.984 0.412
C9 -1.809 0.190 0.213
C10 -3.019 0.365 0.883
C11 -3.502 -0.606 1.750
C12 -2.764 -1.769 1.950
C13 -1.563 -1.962 1.285
H14 4.285 1.185 -2.478
H15 2.655 1.911 -2.254
H16 2.161 -0.094 0.651
H17 2.288 1.688 0.465
H18 -0.294 -0.209 -1.922
H19 1.325 -0.962 -1.736
H20 -1.430 0.973 -0.425
H21 -3.576 1.279 0.729
H22 -4.437 -0.456 2.269
H23 -3.126 -2.532 2.625
H24 -0.981 -2.862 1.422

**FC(F)(F)OC1CCCC1**

Relaxed:
Positions:
F1 1.983 -0.229 -2.856
C2 0.754 -0.024 -2.412
F3 0.007 -1.085 -2.751
F4 0.242 1.019 -3.081
O5 0.806 0.182 -1.098
C6 -0.477 0.376 -0.438
C7 -0.909 -0.921 0.225
C8 0.025 -1.046 1.438
C9 0.453 0.401 1.789
C10 -0.217 1.300 0.736
H11 -1.185 0.772 -1.161
H12 -1.945 -0.798 0.546
H13 -0.865 -1.771 -0.451
H14 -0.465 -1.546 2.270
H15 0.899 -1.639 1.174
H16 0.156 0.685 2.796
H17 1.535 0.499 1.731
H18 0.384 2.161 0.449
H19 -1.181 1.663 1.093

32.6 kcal/mol higher:
Positions:
F1 1.969 -0.226 -2.852
C2 0.816 0.021 -2.450
F3 -0.019 -1.000 -2.816
F4 0.286 1.008 -3.185
O5 0.808 0.257 -1.061
C6 -0.494 0.397 -0.434
C7 -0.917 -0.900 0.156
C8 0.068 -1.070 1.395
C9 0.398 0.465 1.789
C10 -0.167 1.299 0.720
H11 -1.217 0.825 -1.084
H12 -1.957 -0.844 0.576
H13 -0.853 -1.762 -0.376
H14 -0.511 -1.566 2.274
H15 0.924 -1.676 1.187
H16 0.128 0.669 2.722
H17 1.563 0.494 1.773
H18 0.396 2.157 0.512
H19 -1.244 1.667 1.132

**COC[C@H](C)OC(=O)Cc1ccc(C)cc1**

Relaxed:
Positions:
C1 -1.936 -2.863 2.349
O2 -0.897 -3.250 1.479
C3 -0.360 -2.143 0.797
C4 0.697 -2.653 -0.164
C5 1.852 -3.324 0.535
O6 1.234 -1.506 -0.857
C7 0.524 -1.052 -1.904
O8 -0.461 -1.588 -2.344
C9 1.093 0.251 -2.410
C10 0.577 1.375 -1.543
C11 1.360 1.919 -0.530
C12 0.857 2.920 0.294
C13 -0.441 3.401 0.129
C14 -0.976 4.504 0.998
C15 -1.224 2.846 -0.884
C16 -0.725 1.848 -1.709
H17 -1.578 -2.145 3.093
H18 -2.764 -2.412 1.796
H19 -2.286 -3.758 2.855
H20 0.099 -1.438 1.502
H21 -1.141 -1.615 0.239
H22 0.230 -3.315 -0.892
H23 1.484 -4.177 1.101
H24 2.588 -3.667 -0.189
H25 2.333 -2.629 1.222
H26 2.180 0.213 -2.370
H27 0.767 0.377 -3.439
H28 2.367 1.553 -0.379
H29 1.480 3.331 1.078
H30 -2.034 4.356 1.213
H31 -0.439 4.553 1.944
H32 -0.871 5.471 0.506
H33 -2.237 3.200 -1.028
H34 -1.350 1.421 -2.483

5.9 kcal/mol higher:
Positions:
C1 -1.963 -2.935 2.391
O2 -0.897 -3.250 1.479
C3 -0.360 -2.143 0.797
C4 0.697 -2.653 -0.164
C5 1.852 -3.324 0.535
O6 1.234 -1.506 -0.857
C7 0.524 -1.052 -1.904
O8 -0.461 -1.588 -2.344
C9 1.093 0.251 -2.410
C10 0.577 1.375 -1.543
C11 1.360 1.919 -0.530
C12 0.857 2.920 0.294
C13 -0.441 3.401 0.129
C14 -0.976 4.504 0.998
C15 -1.224 2.846 -0.884
C16 -0.725 1.848 -1.709
H17 -1.578 -2.145 3.093
H18 -2.764 -2.412 1.796
H19 -2.286 -3.758 2.855
H20 0.099 -1.438 1.502
H21 -1.141 -1.615 0.239
H22 0.230 -3.315 -0.892
H23 1.484 -4.177 1.101
H24 2.588 -3.667 -0.189
H25 2.333 -2.629 1.222
H26 2.180 0.213 -2.370
H27 0.767 0.377 -3.439
H28 2.367 1.553 -0.379
H29 1.480 3.331 1.078
H30 -2.034 4.356 1.213
H31 -0.439 4.553 1.944
H32 -0.871 5.471 0.506
H33 -2.237 3.200 -1.028
H34 -1.350 1.421 -2.483

**O[C@H](Cc1cccs1)c1ccc(F)cc1**

165.5 kcal/mol higher:
Positions:
O1 0.273 -1.724 0.008
C2 -0.016 -0.310 0.379
C3 -1.041 0.341 -0.156
C4 -2.178 -0.296 0.096
C5 -2.825 -1.029 -0.792
C6 -4.138 -1.747 -0.299
C7 -4.394 -1.013 1.016
S8 -3.383 0.206 1.353
C9 1.423 0.252 0.252
C10 1.941 1.348 0.936
C11 3.219 1.861 0.718
C12 3.821 1.495 -0.421
F13 4.991 2.113 -0.600
C14 3.399 0.520 -1.128
C15 2.379 -0.124 -0.710
H16 -0.599 -2.018 0.106
H17 -0.012 -0.346 1.563
H18 -0.734 0.343 -1.410
H19 -0.913 1.430 0.050
H20 -2.496 -1.608 -1.647
H21 -4.808 -2.229 -0.799
H22 -5.432 -1.115 1.542
H23 1.348 1.547 1.947
H24 3.403 2.730 1.172
H25 4.104 0.201 -1.817
H26 2.048 -1.057 -1.459

Relaxed:
Positions:
O1 0.233 -1.722 0.098
C2 0.179 -0.368 0.503
C3 -0.931 0.380 -0.254
C4 -2.272 -0.243 -0.041
C5 -2.905 -1.170 -0.826
C6 -4.146 -1.608 -0.285
C7 -4.433 -1.009 0.907
S8 -3.202 0.087 1.371
C9 1.515 0.267 0.237
C10 1.950 1.328 1.028
C11 3.150 1.976 0.761
C12 3.907 1.538 -0.310
F13 5.072 2.153 -0.574
C14 3.512 0.484 -1.112
C15 2.306 -0.149 -0.832
H16 -0.664 -2.070 0.137
H17 -0.035 -0.306 1.577
H18 -0.689 0.354 -1.318
H19 -0.928 1.424 0.061
H20 -2.497 -1.509 -1.767
H21 -4.795 -2.328 -0.761
H22 -5.302 -1.143 1.528
H23 1.350 1.649 1.871
H24 3.502 2.797 1.368
H25 4.141 0.169 -1.931
H26 1.980 -0.985 -1.434

**FCOCOCC1CCC1**

14.0 kcal/mol higher:
Positions:
F1 2.477 -0.611 -3.373
C2 2.163 0.315 -2.395
O3 2.666 -0.087 -1.179
C4 1.940 -1.158 -0.599
O5 0.671 -0.779 -0.187
C6 0.689 0.083 0.947
C7 -0.725 0.459 1.301
C8 -1.789 -0.650 1.464
C9 -2.813 0.308 0.816
C10 -1.635 1.233 0.221
H11 2.646 1.251 -2.655
H12 1.077 0.399 -2.377
H13 2.555 -1.485 0.240
H14 1.809 -1.959 -1.324
H15 1.169 -0.440 1.783
H16 1.278 0.976 0.721
H17 -0.699 1.089 2.192
H18 -1.992 -1.017 2.467
H19 -1.564 -1.488 0.807
H20 -3.341 0.890 1.569
H21 -3.535 -0.116 0.122
H22 -1.361 0.731 -0.765
H23 -1.696 2.188 0.201

Relaxed:
Positions:
F1 2.477 -0.611 -3.373
C2 2.163 0.315 -2.395
O3 2.666 -0.087 -1.179
C4 1.940 -1.158 -0.599
O5 0.671 -0.779 -0.187
C6 0.689 0.083 0.947
C7 -0.725 0.459 1.301
C8 -1.789 -0.650 1.464
C9 -2.813 0.308 0.816
C10 -1.627 1.103 0.224
H11 2.646 1.251 -2.655
H12 1.077 0.399 -2.377
H13 2.555 -1.485 0.240
H14 1.809 -1.959 -1.324
H15 1.169 -0.440 1.783
H16 1.278 0.976 0.721
H17 -0.699 1.089 2.192
H18 -1.992 -1.017 2.467
H19 -1.564 -1.488 0.807
H20 -3.341 0.890 1.569
H21 -3.535 -0.116 0.122
H22 -1.361 0.731 -0.765
H23 -1.696 2.188 0.201

**COC(=O)N(C(=O)O)c1ccc(C)cc1**

93.4 kcal/mol higher:
Positions:
C1 -2.216 -1.812 2.227
O2 -1.642 -1.166 1.232
C3 -2.177 -1.160 0.063
O4 -3.285 -1.670 -0.127
N5 -1.492 -0.529 -0.946
C6 -1.821 -0.301 -2.248
O7 -1.138 0.208 -3.013
O8 -2.931 -0.985 -2.668
C9 -0.088 0.116 -0.674
C10 1.219 -0.720 -0.673
C11 2.337 -0.096 -0.309
C12 2.397 1.215 0.162
C13 3.639 1.791 0.392
C14 1.130 1.963 0.037
C15 -0.052 1.435 -0.263
H16 -2.381 -2.813 2.073
H17 -3.161 -1.245 2.468
H18 -1.676 -1.702 3.206
H19 -3.229 -1.314 -1.898
H20 1.042 -1.689 -0.877
H21 3.129 -0.679 -0.364
H22 4.191 1.170 1.170
H23 4.195 1.925 -0.327
H24 3.535 2.841 0.748
H25 1.310 2.971 0.510
H26 -0.923 2.068 -0.086

Relaxed:
Positions:
C1 -2.285 -1.765 2.285
O2 -1.533 -1.122 1.244
C3 -2.116 -1.150 0.053
O4 -3.195 -1.682 -0.155
N5 -1.363 -0.512 -0.903
C6 -1.767 -0.391 -2.270
O7 -1.069 0.183 -3.052
O8 -2.926 -0.945 -2.577
C9 -0.099 0.084 -0.558
C10 1.056 -0.683 -0.606
C11 2.273 -0.103 -0.281
C12 2.353 1.242 0.091
C13 3.681 1.860 0.421
C14 1.179 1.990 0.129
C15 -0.046 1.419 -0.197
H16 -2.432 -2.814 2.049
H17 -3.249 -1.280 2.405
H18 -1.680 -1.650 3.176
H19 -3.311 -1.354 -1.769
H20 0.998 -1.721 -0.901
H21 3.175 -0.699 -0.322
H22 4.205 1.281 1.179
H23 4.319 1.898 -0.462
H24 3.560 2.875 0.793
H25 1.223 3.034 0.411
H26 -0.953 2.006 -0.179